Dissociation curves of O=C=C/C=C/Cl and C=O, C···O (calculated, isolated molecules, molecules kept rigid in the shapes that they have in contact, zero with the same shapes far apart, machine-learned potential, ±0.4 kJ/mol)

distance (Å): energy (kJ/mol)
- 2.58: -10
- 2.78: -17
- 2.98: -19
- 3.18: -18
- 3.38: -16
- 3.68: -12
- 3.98: -10
- 4.48: -6
- 4.98: -4
- 5.98: -1
- 6.98: -1
- 8.98: 0